Calculated isomers (isolated molecules, 298.15 K)

C18H23FN2O2S (±1 kcal/mol)

isomer: ΔH relative to the lowest isomer listed (kcal/mol)
CCn1c(N)cc(CF)c1[C@@H](C=O)C[C@@H](O)c1cccc(SC)c1: 0.0
CCc1cc(OC)c(NC)c([C@@](C)(F)C(=O)c2nccs2)c1CC: 6.7

C10H11NO2 (±0.2 kcal/mol)

CC(=O)C/N=C/C=C/c1ccco1: 0.0
CC(=O)C/N=C/C=C\c1ccco1: 2.1
CC(=O)C/N=C\C=C\c1ccco1: 2.8
CC(=O)C/N=C\C=C/c1ccco1: 5.7

C4H6F3N (±0.4 kcal/mol)

C/C=N/CC(F)(F)F: 0.0
C/N=C/CC(F)(F)F: 1.0
C/N=C(\C)C(F)(F)F: 4.1
FC/C=N/CC(F)F: 17.2
FCC/N=C/C(F)F: 18.3
C/N=C(\CF)C(F)F: 20.9

C13H12N2O (±0.3 kcal/mol)

C=C(C)[C@@H]1C(=O)N[C@H]1c1ccc(C#N)cc1: 0.0
C=C(C)[C@@H]1C(=O)N[C@@H]1c1ccc(C#N)cc1: 0.1

C13H18FN3O (±0.3 kcal/mol)

C[C@@H](c1cccnn1)[C@@H]1CC[C@@H](/C=N\O)[C@H](F)C1: 0.0
C[C@@H](c1cccnn1)[C@@H]1CC[C@H](/C=N\O)[C@H](F)C1: 1.1
C[C@@H](c1cccnn1)[C@@H]1CC[C@H](/C=N/O)[C@@H](F)C1: 4.6

C5H9NO3 (±0.19 kcal/mol)

CC(=O)OC/C=N/CO: 0.0
CC(=O)OC/C=N\CO: 2.5